Bonds broken and formed, calculated (gas phase, 298.15 K, bond dissociation enthalpies in kJ/mol, from a machine-learned potential, ±2 kJ/mol)

O=C(CCl)c1cccc(CO)c1 + F -> O=C(c1cccc(CO)c1)C(F)Cl + [H][H]
Broken: C-H in O=C(CCl)c1cccc(CO)c1 377.0, F-H in F 570.3
Formed: C-F in O=C(c1cccc(CO)c1)C(F)Cl 422.9, H-H in [H][H] 435.4
ΔH = 947.3 - 858.3 = 89.0 kJ/mol